# Bond strengths, calculated (gas phase, 298.15 K, ±0.5 kcal/mol)

## CC1(O)OCCO1

bond  radicals formed                        bond dissociation enthalpy (kcal/mol)
C-C   [CH3] (methyl radical) + O[C]1OCCO1    92.3
C-H   CC1(O)O[CH]CO1 + [H] (hydrogen atom)   95.2
C-O   C[C]1OCCO1 + [OH] (hydroxyl radical)   101.6
C-H   [CH2]C1(O)OCCO1 + [H] (hydrogen atom)  104.7
O-H   CC1([O])OCCO1 + [H] (hydrogen atom)    109.6

## CC1(OC(F)(F)F)OCCO1

bond  radicals formed                                bond dissociation enthalpy (kcal/mol)
C-C   [CH3] (methyl radical) + FC(F)(F)O[C]1OCCO1    94.9
C-H   CC1(OC(F)(F)F)O[CH]CO1 + [H] (hydrogen atom)   97.4
C-O   C[C]1OCCO1 + [O]C(F)(F)F                       102.7
C-H   [CH2]C1(OC(F)(F)F)OCCO1 + [H] (hydrogen atom)  105.1
C-O   CC1([O])OCCO1 + F[C](F)F                       105.8
C-F   CC1(O[C](F)F)OCCO1 + [F] (fluorine atom)       127.2

## CC1([N+](=O)[O-])OCCO1

bond  radicals formed                                   bond dissociation enthalpy (kcal/mol)
C-N   C[C]1OCCO1 + O=[N+][O-]                           60.1
C-C   [CH3] (methyl radical) + O=[N+]([O-])[C]1OCCO1    93.6
C-H   CC1([N+](=O)[O-])O[CH]CO1 + [H] (hydrogen atom)   97.4
C-H   [CH2]C1([N+](=O)[O-])OCCO1 + [H] (hydrogen atom)  105.0

## CC1([SiH3])OCCO1

bond  radicals formed                             bond dissociation enthalpy (kcal/mol)
C-Si  C[C]1OCCO1 + [SiH3]                         73.3
C-C   [CH3] (methyl radical) + [SiH3][C]1OCCO1    79.0
Si-H  CC1([SiH2])OCCO1 + [H] (hydrogen atom)      92.4
C-H   CC1([SiH3])O[CH]CO1 + [H] (hydrogen atom)   94.9
C-H   [CH2]C1([SiH3])OCCO1 + [H] (hydrogen atom)  101.7

## CC1([Si](C)(C)C)OCCO1

bond  radicals formed                                  bond dissociation enthalpy (kcal/mol)
C-Si  C[C]1OCCO1 + C[Si](C)C                           79.3
C-C   [CH3] (methyl radical) + C[Si](C)(C)[C]1OCCO1    79.5
C-Si  C[Si](C)C1(C)OCCO1 + [CH3] (methyl radical)      93.0
C-H   CC1([Si](C)(C)C)O[CH]CO1 + [H] (hydrogen atom)   94.5
C-H   [CH2]C1([Si](C)(C)C)OCCO1 + [H] (hydrogen atom)  101.0
C-H   [CH2][Si](C)(C)C1(C)OCCO1 + [H] (hydrogen atom)  101.1

## CC1(c2ccc(C#N)cc2)OCCO1

bond  radicals formed                                    bond dissociation enthalpy (kcal/mol)
C-C   [CH3] (methyl radical) + N#Cc1ccc([C]2OCCO2)cc1    74.7
C-H   CC1(c2ccc(C#N)cc2)O[CH]CO1 + [H] (hydrogen atom)   95.4
C-C   C[C]1OCCO1 + N#Cc1cc[c]cc1                         99.6
C-H   [CH2]C1(c2ccc(C#N)cc2)OCCO1 + [H] (hydrogen atom)  104.7
C-H   CC1(c2[c]cc(C#N)cc2)OCCO1 + [H] (hydrogen atom)    114.0
C-H   CC1(c2c[c]c(C#N)cc2)OCCO1 + [H] (hydrogen atom)    114.3
C-C   CC1(c2cc[c]cc2)OCCO1 + [C]#N                       134.0

## CC1(c2ccc(C(F)(F)F)cc2)OCCO1

bond  radicals formed                                         bond dissociation enthalpy (kcal/mol)
C-C   [CH3] (methyl radical) + FC(F)(F)c1ccc([C]2OCCO2)cc1    76.2
C-H   CC1(c2ccc(C(F)(F)F)cc2)O[CH]CO1 + [H] (hydrogen atom)   95.4
C-C   C[C]1OCCO1 + FC(F)(F)c1cc[c]cc1                         99.5
C-H   [CH2]C1(c2ccc(C(F)(F)F)cc2)OCCO1 + [H] (hydrogen atom)  104.7
C-C   CC1(c2cc[c]cc2)OCCO1 + F[C](F)F                         110.8
C-H   CC1(c2c[c]c(C(F)(F)F)cc2)OCCO1 + [H] (hydrogen atom)    113.9
C-H   CC1(c2[c]cc(C(F)(F)F)cc2)OCCO1 + [H] (hydrogen atom)    114.0
C-F   CC1(c2ccc([C](F)F)cc2)OCCO1 + [F] (fluorine atom)       119.3

## CC1(c2ccc(Cl)cc2)OCCO1

bond  radicals formed                                   bond dissociation enthalpy (kcal/mol)
C-C   [CH3] (methyl radical) + Clc1ccc([C]2OCCO2)cc1    77.4
C-H   CC1(c2ccc(Cl)cc2)O[CH]CO1 + [H] (hydrogen atom)   95.3
C-Cl  CC1(c2cc[c]cc2)OCCO1 + [Cl] (chlorine atom)       97.1
C-C   C[C]1OCCO1 + Clc1cc[c]cc1                         99.7
C-H   [CH2]C1(c2ccc(Cl)cc2)OCCO1 + [H] (hydrogen atom)  104.7
C-H   CC1(c2[c]cc(Cl)cc2)OCCO1 + [H] (hydrogen atom)    113.6
C-H   CC1(c2c[c]c(Cl)cc2)OCCO1 + [H] (hydrogen atom)    114.3